Conformers (computed, gas phase, atoms numbered as in the SMILES, hydrogens last, from a machine-learned potential, ±0.4 kJ/mol)

C/N=C(\COC(C)=O)c1ccc(F)cc1:

{"conformer": "1", "shape": "N2-C3-C4-O5 132°; C3-C4-O5-C6 -72°; C4-O5-C6-C7 176°; N2-C3-C9-C10 -19°", "delta_e_kj_per_mol": 0.0}
{"conformer": "2", "shape": "N2-C3-C4-O5 -52°; C3-C4-O5-C6 -82°; C4-O5-C6-C7 176°; N2-C3-C9-C10 -29°", "delta_e_kj_per_mol": 2.2}
{"conformer": "3", "shape": "N2-C3-C4-O5 -54°; C3-C4-O5-C6 -83°; C4-O5-C6-C7 -180°; N2-C3-C9-C10 153°", "delta_e_kj_per_mol": 2.8}
{"conformer": "4", "shape": "N2-C3-C4-O5 -100°; C3-C4-O5-C6 179°; C4-O5-C6-C7 179°; N2-C3-C9-C10 -10°", "delta_e_kj_per_mol": 4.6}
{"conformer": "5", "shape": "N2-C3-C4-O5 -101°; C3-C4-O5-C6 -173°; C4-O5-C6-C7 -179°; N2-C3-C9-C10 -8°", "delta_e_kj_per_mol": 4.7}

C/N=C(/COC(C)=O)c1ccco1:

{"conformer": "1", "shape": "N2-C3-C4-O5 0°; C3-C4-O5-C6 76°; C4-O5-C6-C7 -171°; N2-C3-C9-C10 -12°", "delta_e_kj_per_mol": 0.0}
{"conformer": "2", "shape": "N2-C3-C4-O5 4°; C3-C4-O5-C6 -77°; C4-O5-C6-C7 170°; N2-C3-C9-C10 -9°", "delta_e_kj_per_mol": 0.3}
{"conformer": "3", "shape": "N2-C3-C4-O5 -115°; C3-C4-O5-C6 -123°; C4-O5-C6-C7 -179°; N2-C3-C9-C10 -163°", "delta_e_kj_per_mol": 0.8}
{"conformer": "4", "shape": "N2-C3-C4-O5 120°; C3-C4-O5-C6 146°; C4-O5-C6-C7 -176°; N2-C3-C9-C10 -21°", "delta_e_kj_per_mol": 1.7}
{"conformer": "5", "shape": "N2-C3-C4-O5 -118°; C3-C4-O5-C6 -171°; C4-O5-C6-C7 179°; N2-C3-C9-C10 20°", "delta_e_kj_per_mol": 1.8}

C/N=C(\COC(C)=O)c1ccco1:

{"conformer": "1", "shape": "N2-C3-C4-O5 -124°; C3-C4-O5-C6 78°; C4-O5-C6-C7 -178°; N2-C3-C9-C10 15°", "delta_e_kj_per_mol": 0.0}
{"conformer": "2", "shape": "N2-C3-C4-O5 -66°; C3-C4-O5-C6 173°; C4-O5-C6-C7 179°; N2-C3-C9-C10 -3°", "delta_e_kj_per_mol": 0.6}
{"conformer": "3", "shape": "N2-C3-C4-O5 -54°; C3-C4-O5-C6 -70°; C4-O5-C6-C7 179°; N2-C3-C9-C10 2°", "delta_e_kj_per_mol": 1.0}
{"conformer": "4", "shape": "N2-C3-C4-O5 -61°; C3-C4-O5-C6 -92°; C4-O5-C6-C7 178°; N2-C3-C9-C10 167°", "delta_e_kj_per_mol": 3.4}

C/N=C(/COC(F)(F)F)Oc1ccccc1:

{"conformer": "1", "shape": "N2-C3-C4-O5 -125°; C3-C4-O5-C6 -161°; C4-O5-C6-F7 -178°; N2-C3-O10-C11 -153°; C3-O10-C11-C12 62°", "delta_e_kj_per_mol": 0.0}
{"conformer": "2", "shape": "N2-C3-C4-O5 -126°; C3-C4-O5-C6 -161°; C4-O5-C6-F7 -178°; N2-C3-O10-C11 -149°; C3-O10-C11-C12 58°", "delta_e_kj_per_mol": 0.0}
{"conformer": "3", "shape": "N2-C3-C4-O5 -120°; C3-C4-O5-C6 -164°; C4-O5-C6-F7 -177°; N2-C3-O10-C11 61°; C3-O10-C11-C12 26°", "delta_e_kj_per_mol": 2.8}
{"conformer": "4", "shape": "N2-C3-C4-O5 120°; C3-C4-O5-C6 169°; C4-O5-C6-F7 -62°; N2-C3-O10-C11 -61°; C3-O10-C11-C12 -26°", "delta_e_kj_per_mol": 2.8}
{"conformer": "5", "shape": "N2-C3-C4-O5 129°; C3-C4-O5-C6 -95°; C4-O5-C6-F7 177°; N2-C3-O10-C11 -56°; C3-O10-C11-C12 -25°", "delta_e_kj_per_mol": 3.8}

C/N=C(\COC(F)(F)F)Oc1ccccc1:

{"conformer": "1", "shape": "N2-C3-C4-O5 57°; C3-C4-O5-C6 82°; C4-O5-C6-F7 62°; N2-C3-O10-C11 -4°; C3-O10-C11-C12 109°", "delta_e_kj_per_mol": 0.0}
{"conformer": "2", "shape": "N2-C3-C4-O5 66°; C3-C4-O5-C6 -172°; C4-O5-C6-F7 -58°; N2-C3-O10-C11 -1°; C3-O10-C11-C12 -76°", "delta_e_kj_per_mol": 0.1}
{"conformer": "3", "shape": "N2-C3-C4-O5 -55°; C3-C4-O5-C6 -81°; C4-O5-C6-F7 60°; N2-C3-O10-C11 0°; C3-O10-C11-C12 -92°", "delta_e_kj_per_mol": 0.2}
{"conformer": "4", "shape": "N2-C3-C4-O5 -116°; C3-C4-O5-C6 78°; C4-O5-C6-F7 56°; N2-C3-O10-C11 10°; C3-O10-C11-C12 -111°", "delta_e_kj_per_mol": 2.8}
{"conformer": "5", "shape": "N2-C3-C4-O5 118°; C3-C4-O5-C6 -73°; C4-O5-C6-F7 -53°; N2-C3-O10-C11 -11°; C3-O10-C11-C12 -76°", "delta_e_kj_per_mol": 2.9}

C/N=C(\COC)C(C)(C)C:

{"conformer": "1", "shape": "N2-C3-C4-O5 65°; C3-C4-O5-C6 -178°; N2-C3-C7-C8 120°", "delta_e_kj_per_mol": 0.0}
{"conformer": "2", "shape": "N2-C3-C4-O5 -49°; C3-C4-O5-C6 -66°; N2-C3-C7-C8 -122°", "delta_e_kj_per_mol": 1.3}
{"conformer": "3", "shape": "N2-C3-C4-O5 122°; C3-C4-O5-C6 -74°; N2-C3-C7-C8 27°", "delta_e_kj_per_mol": 5.1}
{"conformer": "4", "shape": "N2-C3-C4-O5 123°; C3-C4-O5-C6 175°; N2-C3-C7-C8 -91°", "delta_e_kj_per_mol": 6.1}